Conformers of CCC[C@H](N)c1cccs1, calculated (gas phase, atoms numbered as in the SMILES, hydrogens last, machine-learned potential, ±0.1 kcal/mol)

| conformer | shape | ΔE (kcal/mol) |
| --- | --- | --- |
| 1 | C1-C2-C3-C4 178°; C2-C3-C4-N5 -179°; C3-C4-N5-H19 59°; C3-C4-C6-C7 -102° | 0.00 |
| 2 | C1-C2-C3-C4 -175°; C2-C3-C4-N5 -63°; C3-C4-N5-H19 62°; C3-C4-C6-C7 -96° | 0.46 |
| 3 | C1-C2-C3-C4 62°; C2-C3-C4-N5 -178°; C3-C4-N5-H19 -175°; C3-C4-C6-C7 -120° | 0.58 |
| 4 | C1-C2-C3-C4 -59°; C2-C3-C4-N5 -60°; C3-C4-N5-H19 61°; C3-C4-C6-C7 -97° | 0.88 |
| 5 | C1-C2-C3-C4 178°; C2-C3-C4-N5 -173°; C3-C4-N5-H19 -63°; C3-C4-C6-C7 57° | 1.23 |